Bond dissociation enthalpies, calculated (isolated molecules, 298.15 K, ±0.6 kcal/mol)

**COC1CCCC1C=NO**

bond: radicals formed; bond dissociation enthalpy (kcal/mol)
- N-O: COC1CCCC1C=[N] + [OH]; 61.5
- C-H: COC1CCC[C]1C=NO + [H]; 82.8
- C-O: [CH3] + [O]C1CCCC1C=NO; 83.3
- O-H: COC1CCCC1C=N[O] + [H]; 84.2
- C-O: C[O] + ON=CC1[CH]CCC1; 85.2
- C-H: CO[C]1CCCC1C=NO + [H]; 94.6
- C-C: COC1[CH]CCC1 + [CH]=NO; 95.3
- C-H: [CH2]OC1CCCC1C=NO + [H]; 95.9
- C-H: COC1C[CH]CC1C=NO + [H]; 96.8
- C-H: COC1[CH]CCC1C=NO + [H]; 97.4
- C-H: COC1CC[CH]C1C=NO + [H]; 97.6
- C-H: COC1CCCC1[C]=NO + [H]; 103.7

**COC1CCCC1S(=O)(=O)NC(Cc1ccccc1)n1cnnc1**

- N-S: COC1CCCC1[S](=O)=O + [NH]C(Cc1ccccc1)n1cnnc1; 77.9
- C-C: COC1CCCC1S(=O)(=O)N[CH]n1cnnc1 + [CH2]c1ccccc1; 78.5
- C-S: COC1[CH]CCC1 + O=[S](=O)NC(Cc1ccccc1)n1cnnc1; 79.5
- C-O: [CH3] + [O]C1CCCC1S(=O)(=O)NC(Cc1ccccc1)n1cnnc1; 85.5
- C-O: C[O] + O=S(=O)(NC(Cc1ccccc1)n1cnnc1)C1[CH]CCC1; 86.0
- C-N: COC1CCCC1S(=O)(=O)N[CH]Cc1ccccc1 + C1=NN=C[N]1; 90.0
- C-N: COC1CCCC1S([NH])(=O)=O + [CH](Cc1ccccc1)n1cnnc1; 90.1
- C-H: CO[C]1CCCC1S(=O)(=O)NC(Cc1ccccc1)n1cnnc1 + [H]; 94.0
- C-H: COC1CCCC1S(=O)(=O)NC([CH]c1ccccc1)n1cnnc1 + [H]; 96.1
- C-H: COC1CCCC1S(=O)(=O)N[C](Cc1ccccc1)n1cnnc1 + [H]; 96.4
- C-H: COC1CC[CH]C1S(=O)(=O)NC(Cc1ccccc1)n1cnnc1 + [H]; 97.6
- C-H: COC1CCC[C]1S(=O)(=O)NC(Cc1ccccc1)n1cnnc1 + [H]; 98.0
- C-H: COC1C[CH]CC1S(=O)(=O)NC(Cc1ccccc1)n1cnnc1 + [H]; 98.7
- C-H: [CH2]OC1CCCC1S(=O)(=O)NC(Cc1ccccc1)n1cnnc1 + [H]; 98.9
- C-H: COC1[CH]CCC1S(=O)(=O)NC(Cc1ccccc1)n1cnnc1 + [H]; 99.9
- N-H: COC1CCCC1S(=O)(=O)[N]C(Cc1ccccc1)n1cnnc1 + [H]; 105.2
- C-C: [CH2]C(NS(=O)(=O)C1CCCC1OC)n1cnnc1 + [c]1ccccc1; 106.6
- C-H: COC1CCCC1S(=O)(=O)NC(Cc1[c]cccc1)n1cnnc1 + [H]; 114.4
- C-H: COC1CCCC1S(=O)(=O)NC(Cc1c[c]ccc1)n1cnnc1 + [H]; 114.6
- C-H: COC1CCCC1S(=O)(=O)NC(Cc1cc[c]cc1)n1cnnc1 + [H]; 114.7
- C-H: COC1CCCC1S(=O)(=O)NC(Cc1ccccc1)n1[c]nnc1 + [H]; 119.6